Calculated conformers (gas phase, atoms numbered as in the SMILES, hydrogens last, machine-learned potential, ±0.1 kcal/mol)

CC(=O)N[C@H]1C(=O)NC(=O)[C@H]1c1ccc(C)cc1:

conformer	shape	ΔE (kcal/mol)
1	C1-C2-N4-C5 -180°; C2-N4-C5-C6 171°; C9-C11-C12-C13 36°	0.00
2	C1-C2-N4-C5 -180°; C2-N4-C5-C6 170°; C9-C11-C12-C13 -148°	0.01
3	C1-C2-N4-C5 -178°; C2-N4-C5-C6 170°; C9-C11-C12-C13 39°	0.05
4	C1-C2-N4-C5 -175°; C2-N4-C5-C6 168°; C9-C11-C12-C13 36°	0.24
5	C1-C2-N4-C5 -175°; C2-N4-C5-C6 -51°; C9-C11-C12-C13 -157°	1.82

CC(=O)N[C@H]1C(=O)NC(=O)[C@@H]1c1ccc(C)cc1:

conformer	shape	ΔE (kcal/mol)
1	C1-C2-N4-C5 172°; C2-N4-C5-C6 -51°; C9-C11-C12-C13 145°	0.00
2	C1-C2-N4-C5 174°; C2-N4-C5-C6 -52°; C9-C11-C12-C13 144°	0.04
3	C1-C2-N4-C5 175°; C2-N4-C5-C6 -52°; C9-C11-C12-C13 -47°	0.21
4	C1-C2-N4-C5 -171°; C2-N4-C5-C6 178°; C9-C11-C12-C13 -41°	1.54
5	C1-C2-N4-C5 -167°; C2-N4-C5-C6 144°; C9-C11-C12-C13 138°	2.00

O=C(O)Oc1conc1O:

conformer	shape	ΔE (kcal/mol)
1	O1-C2-O3-H11 0°; O1-C2-O4-C5 0°; C2-O4-C5-C6 0°; N8-C9-O10-H13 0°	0.00
2	O1-C2-O3-H11 1°; O1-C2-O4-C5 6°; C2-O4-C5-C6 145°; N8-C9-O10-H13 -150°; hydrogen bond O10-H···O1 1.84 Å	0.58
3	O1-C2-O3-H11 -180°; O1-C2-O4-C5 0°; C2-O4-C5-C6 0°; N8-C9-O10-H13 0°	1.16
4	O1-C2-O3-H11 0°; O1-C2-O4-C5 3°; C2-O4-C5-C6 -115°; N8-C9-O10-H13 2°	1.22
5	O1-C2-O3-H11 -179°; O1-C2-O4-C5 6°; C2-O4-C5-C6 144°; N8-C9-O10-H13 -149°; hydrogen bond O10-H···O1 1.85 Å	2.03

FC(F)[C@H]1CCCC[C@H]2CCS[C@@H]21:

conformer	shape	ΔE (kcal/mol)
1	F1-C2-C4-C5 -57°	0.00
2	F1-C2-C4-C5 54°	1.07
3	F1-C2-C4-C5 52°	1.91
4	F1-C2-C4-C5 174°	3.00
5	F1-C2-C4-C5 59°	4.84

FC(F)[C@H]1CCCC[C@@H]2CCS[C@@H]21:

conformer	shape	ΔE (kcal/mol)
1	F1-C2-C4-C5 62°	0.00
2	F1-C2-C4-C5 -61°	1.49
3	F1-C2-C4-C5 165°	4.07
4	F1-C2-C4-C5 156°	4.68
5	F1-C2-C4-C5 -69°	7.28

NCc1ncc(B(O)O)cn1:

conformer	shape	ΔE (kcal/mol)
1	H12-N1-C2-C3 -58°; N1-C2-C3-N4 -89°; C5-C6-B7-O8 -180°; C6-B7-O8-H17 -180°; C6-B7-O9-H18 180°	0.00
2	H12-N1-C2-C3 -165°; N1-C2-C3-N4 30°; C5-C6-B7-O8 -180°; C6-B7-O8-H17 -180°; C6-B7-O9-H18 -180°	0.33